# Bonds broken and formed (calculated, gas phase, 298.15 K, bond dissociation enthalpies in kJ/mol, ±2 kJ/mol)

CN(C)c1ccc(C(=O)O)cn1 + [H][H] -> CN(C)c1ccc(C=O)cn1 + O; broken C-O in CN(C)c1ccc(C(=O)O)cn1 456.4, H-H in [H][H] 435.4; formed C-H in CN(C)c1ccc(C=O)cn1 379.5, O-H in O 496.4; ΔH 891.8 - 875.9 = 15.9 kJ/mol

C=CC(OC#N)C(C)(C)C + O -> C=CC(OC#N)C(C)(C)O + C; broken C-C in C=CC(OC#N)C(C)(C)C 365.9, O-H in O 496.4; formed C-O in C=CC(OC#N)C(C)(C)O 402.4, C-H in C 438.0; ΔH 862.3 - 840.4 = 21.9 kJ/mol